Calculated conformers (isolated molecules, atoms numbered as in the SMILES, hydrogens last, ±0.1 kcal/mol)

c1ccc(/N=N/[C@@H]2CCCC[C@H]3CCCN[C@@H]3S2)cc1:

conformer	shape	relative energy (kcal/mol)
1	C3-C4-N5-N6 1°; N5-N6-C7-C8 112°; C11 on C12 equatorial; S18 on C17 equatorial; hydrogen bond N16-H···N5 2.26 Å	0.00
2	C3-C4-N5-N6 173°; N5-N6-C7-C8 26°; C11 on C12 equatorial; S18 on C17 equatorial	0.72
3	C3-C4-N5-N6 178°; N5-N6-C7-C8 -120°	0.80
4	C3-C4-N5-N6 -170°; N5-N6-C7-C8 -115°	2.23
5	C3-C4-N5-N6 174°; N5-N6-C7-C8 9°	3.42

CC(=O)OC=C=Cc1ccc(C#N)cc1:

conformer	shape	relative energy (kcal/mol)
1	C1-C2-O4-C5 -179°; C2-O4-C5-C6 -177°; C6-C7-C8-C9 -179°	0.00
2	C1-C2-O4-C5 177°; C2-O4-C5-C6 176°; C6-C7-C8-C9 178°	0.02
3	C1-C2-O4-C5 179°; C2-O4-C5-C6 175°; C6-C7-C8-C9 178°	0.04
4	C1-C2-O4-C5 178°; C2-O4-C5-C6 -64°; C6-C7-C8-C9 171°	1.30

CCO[C@@H]1C[C@@H]2CCCC[C@@]2(S(=O)(=O)Nc2ccncc2)C1:

conformer	shape	relative energy (kcal/mol)
1	C1-C2-O3-C4 -180°; C2-O3-C4-C5 -69°; C10-C11-S12-O13 -4°; C11-S12-N15-C16 -71°; S12-N15-C16-C17 147°; C5 on C6 equatorial; S12 on C11 axial; C22 on C11 equatorial; hydrogen bond N15-H···O3 1.95 Å	0.00
2	C1-C2-O3-C4 -178°; C2-O3-C4-C5 -166°; C10-C11-S12-O13 -49°; C11-S12-N15-C16 94°; S12-N15-C16-C17 -155°; C5 on C6 equatorial; S12 on C11 axial; C22 on C11 equatorial; hydrogen bond N15-H···O3 1.90 Å	0.17
3	C1-C2-O3-C4 -78°; C2-O3-C4-C5 -68°; C10-C11-S12-O13 -136°; C11-S12-N15-C16 -71°; S12-N15-C16-C17 -37°; C5 on C6 equatorial; S12 on C11 axial; C22 on C11 equatorial; hydrogen bond N15-H···O3 1.95 Å	1.64
4	C1-C2-O3-C4 -179°; C2-O3-C4-C5 -69°; C10-C11-S12-O13 66°; C11-S12-N15-C16 169°; S12-N15-C16-C17 -55°; C5 on C6 equatorial; S12 on C11 axial; C22 on C11 equatorial; hydrogen bond N15-H···O3 1.94 Å	3.30
5	C1-C2-O3-C4 77°; C2-O3-C4-C5 -83°; C10-C11-S12-O13 -66°; C11-S12-N15-C16 165°; S12-N15-C16-C17 156°; C5 on C6 equatorial; S12 on C11 axial; C22 on C11 equatorial; hydrogen bond N15-H···O3 1.89 Å	5.03

CCO[C@@H]1C[C@@H]2CCCC[C@]2(S(=O)(=O)Nc2ccncc2)C1:

conformer	shape	relative energy (kcal/mol)
1	C1-C2-O3-C4 179°; C2-O3-C4-C5 -170°; C10-C11-S12-O13 64°; C11-S12-N15-C16 -70°; S12-N15-C16-C17 140°; C5 on C6 equatorial; S12 on C11 equatorial; C22 on C11 axial	0.00
2	C1-C2-O3-C4 180°; C2-O3-C4-C5 -79°; C10-C11-S12-O13 -174°; C11-S12-N15-C16 -74°; S12-N15-C16-C17 144°; C5 on C6 equatorial; S12 on C11 equatorial; C22 on C11 axial	0.78
3	C1-C2-O3-C4 -82°; C2-O3-C4-C5 -80°; C10-C11-S12-O13 63°; C11-S12-N15-C16 80°; S12-N15-C16-C17 25°; C5 on C6 equatorial; S12 on C11 equatorial; C22 on C11 axial	1.50
4	C1-C2-O3-C4 74°; C2-O3-C4-C5 -174°; C10-C11-S12-O13 -62°; C11-S12-N15-C16 86°; S12-N15-C16-C17 -170°	2.36
5	C1-C2-O3-C4 -176°; C2-O3-C4-C5 -73°; C10-C11-S12-O13 65°; C11-S12-N15-C16 -70°; S12-N15-C16-C17 142°	3.51

CCO[C@@H]1C[C@H]2CCCC[C@]2(S(=O)(=O)Nc2ccncc2)C1:

conformer	shape	relative energy (kcal/mol)
1	C1-C2-O3-C4 -179°; C2-O3-C4-C5 -79°; C10-C11-S12-O13 -169°; C11-S12-N15-C16 77°; S12-N15-C16-C17 35°; C5 on C6 equatorial; S12 on C11 axial; C22 on C11 equatorial	0.00
2	C1-C2-O3-C4 180°; C2-O3-C4-C5 -80°; C10-C11-S12-O13 -163°; C11-S12-N15-C16 -71°; S12-N15-C16-C17 -43°; C5 on C6 equatorial; S12 on C11 axial; C22 on C11 equatorial	0.08
3	C1-C2-O3-C4 178°; C2-O3-C4-C5 -171°; C10-C11-S12-O13 -169°; C11-S12-N15-C16 76°; S12-N15-C16-C17 -146°; C5 on C6 equatorial; S12 on C11 axial; C22 on C11 equatorial	0.50
4	C1-C2-O3-C4 -81°; C2-O3-C4-C5 -80°; C10-C11-S12-O13 58°; C11-S12-N15-C16 78°; S12-N15-C16-C17 34°; C5 on C6 equatorial; S12 on C11 axial; C22 on C11 equatorial	1.17
5	C1-C2-O3-C4 68°; C2-O3-C4-C5 -97°; C10-C11-S12-O13 58°; C11-S12-N15-C16 78°; S12-N15-C16-C17 36°; C5 on C6 equatorial; S12 on C11 axial; C22 on C11 equatorial	1.65

FC(F)c1ocnc1C(F)(F)F:

conformer	shape	relative energy (kcal/mol)
1	F1-C2-C4-O5 59°; N7-C8-C9-F10 121°	0.00
2	F1-C2-C4-O5 -126°; N7-C8-C9-F10 -176°	0.37